Calculated bond strengths of CC(=O)ONCCF (isolated molecules, 298.15 K, from a machine-learned potential, ±1.9 kJ/mol)

bond: radicals formed | bond dissociation enthalpy (kJ/mol)
C-F: [CH2]CNOC(C)=O + fluorine atom, [F] | 470.6
C-H: CC(=O)ONC[CH]F + hydrogen atom, [H] | 417.5
C-H: [CH2]C(=O)ONCCF + hydrogen atom, [H] | 413.8
C-H: CC(=O)ON[CH]CF + hydrogen atom, [H] | 394.6
C-C: methyl radical, [CH3] + O=[C]ONCCF | 392.8
N-H: CC(=O)O[N]CCF + hydrogen atom, [H] | 367.0
C-C: [CH2]NOC(C)=O + [CH2]F | 365.4
C-N: CC(=O)O[NH] + [CH2]CF | 314.4
C-O: acetyl radical, C[C]=O + [O]NCCF | 286.1
N-O: CC([O])=O + [NH]CCF | 236.2